Calculated tautomers (isolated molecules, 298.15 K, ±3 kJ/mol)

tautomer A: tautomer B; ΔH (A to B) (kJ/mol); ΔG (A to B) (kJ/mol)
O=C(NC[N+](=O)[O-])c1cccc(Br)c1: [O-][N+](O)=CN=C(O)c1cccc(Br)c1; 65; 68
O=C(NC[N+](=O)[O-])c1cccc(Br)c1: O=C(NC=[N+]([O-])O)c1cccc(Br)c1; 41; 39
O=C(NC[N+](=O)[O-])c1cccc(Br)c1: O=[N+]([O-])CN=C(O)c1cccc(Br)c1; 52; 54